# Computed acidities of CC(CN)=NO (gas phase, 298.15 K, from a machine-learned potential, ±1.8 kJ/mol)

ion formed    atom  deprotonation enthalpy (kJ/mol)
CC(CN)=N[O-]  O     1514